Proton affinity by substituent (calculated, gas phase, 298.15 K, machine-learned potential, ±2 kJ/mol):

substituent	molecule	product	proton affinity (kJ/mol)
H	NC(=O)C=O	NC(=[OH+])C=O	811.4
methyl	CC(=O)C(N)=O	CC(=O)C(N)=[OH+]	832.4
formyl	NC(=O)C(=O)C=O	NC(=[OH+])C(=O)C=O	838.2
vinyl	C=CC(=O)C(N)=O	C=CC(=O)C(N)=[OH+]	838.3
cyclopropyl	NC(=O)C(=O)C1CC1	NC(=[OH+])C(=O)C1CC1	850.0
dihydroxyboryl	NC(=O)C(=O)B(O)O	NC(=[OH+])C(=O)B(O)O	855.2
4-methylphenyl	Cc1ccc(C(=O)C(N)=O)cc1	Cc1ccc(C(=O)C(N)=[OH+])cc1	867.5
carboxymethyl	NC(=O)C(=O)CC(=O)O	NC(=[OH+])C(=O)CC(=O)O	868.0

substituent	molecule	product	proton affinity (kJ/mol)
nitro	COc1ccc(-c2cc([N+](=O)[O-])n[nH]2)cc1	COc1ccc(-c2cc([N+](=O)[O-])[nH+][nH]2)cc1	874.9
trifluoromethyl	COc1ccc(-c2cc(C(F)(F)F)n[nH]2)cc1	COc1ccc(-c2cc(C(F)(F)F)[nH+][nH]2)cc1	891.8
ethynyl	C#Cc1cc(-c2ccc(OC)cc2)[nH]n1	C#Cc1cc(-c2ccc(OC)cc2)[nH][nH+]1	930.0
H	COc1ccc(-c2ccn[nH]2)cc1	COc1ccc(-c2cc[nH+][nH]2)cc1	934.4
methoxy	COc1ccc(-c2cc(OC)n[nH]2)cc1	COc1ccc(-c2cc(OC)[nH+][nH]2)cc1	947.4
amino	COc1ccc(-c2cc(N)n[nH]2)cc1	COc1ccc(-c2cc(N)[nH+][nH]2)cc1	960.5